# Calculated bonds broken and formed (isolated molecules, 298.15 K, bond dissociation enthalpies in kJ/mol, ±1.9 kJ/mol)

C=CCC#CCCl + methane, C → chloroethane, CCCl + allylacetylene, C#CCC=C: ΔH 10 kJ/mol
  broken: C-C in C=CCC#CCCl 503, C-H in methane, C 438
  formed: C-C in chloroethane, CCCl 373, C-H in allylacetylene, C#CCC=C 558

COP(=O)(O)OCCO + hydrogen chloride, Cl → COP(=O)(O)OCCCl + water, O: ΔH -4 kJ/mol
  broken: C-O in COP(=O)(O)OCCO 416, Cl-H in hydrogen chloride, Cl 431
  formed: C-Cl in COP(=O)(O)OCCCl 355, O-H in water, O 496

CSc1ncc[nH]1 + ammonia, N → Nc1ncc[nH]1 + methanethiol, CS: ΔH 12 kJ/mol
  broken: C-S in CSc1ncc[nH]1 383, N-H in ammonia, N 449
  formed: C-N in Nc1ncc[nH]1 460, S-H in methanethiol, CS 360

N#CCSCF + hydrogen bromide, Br → N#CCBr + FCS: ΔH 28 kJ/mol
  broken: C-S in N#CCSCF 270, Br-H in hydrogen bromide, Br 365
  formed: C-Br in N#CCBr 243, S-H in FCS 364

CSSCC(C)=O + bromine, BrBr → CSSCBr + CC(=O)Br: ΔH -42 kJ/mol
  broken: C-C in CSSCC(C)=O 323, Br-Br in bromine, BrBr 192
  formed: C-Br in CSSCBr 267, C-Br in CC(=O)Br 290